Calculated positions (Å), displacements from the relaxed shape (Å), forces (eV/Å, ±0.009) and work on the way back, half of force times distance (eV), distorted molecules. Atoms in the order of the SMILES, hydrogens last

## [N-]=[N+]=CC1CCCCC1

N1: at (3.011, 2.213, -0.727); moved by (-0.081, 0.006, 0.060); force (12.238, 1.083, -6.552); work (0.689)
N2: at (2.088, 2.082, -0.239); moved by (-0.017, -0.102, -0.029); force (-7.515, -0.168, 4.404); work (-0.009)
C3: at (1.000, 2.126, 0.317); moved by (0.004, 0.007, -0.140); force (-5.510, 2.063, 5.358); work (0.379)
C4: at (0.161, 0.913, 0.532); moved by (-0.070, 0.087, -0.013); force (5.689, -1.521, -0.717); work (0.261)
C5: at (-0.756, 0.909, -0.504); moved by (0.227, 0.090, -0.113); force (-9.845, 1.488, 9.667); work (1.597)
C6: at (-1.533, -0.325, -0.272); moved by (0.248, 0.148, -0.014); force (-8.326, -3.707, -1.364); work (1.297)
C7: at (-0.948, -1.619, -0.663); moved by (-0.050, 0.069, -0.143); force (2.405, -2.787, 7.392); work (0.685)
C8: at (0.370, -1.747, 0.394); moved by (0.055, -0.060, -0.009); force (-4.084, 4.734, 1.004); work (0.259)
C9: at (1.006, -0.361, 0.300); moved by (-0.106, 0.032, 0.026); force (3.758, -0.405, -1.019); work (0.219)
H10: at (0.585, 3.068, 0.914); moved by (-0.038, 0.007, 0.093); force (1.636, -1.767, -1.839); work (0.123)
H11: at (-0.277, 0.758, 1.466); moved by (-0.137, 0.014, -0.107); force (-0.721, 0.626, 1.594); work (0.032)
H12: at (-0.628, 0.806, -1.409); moved by (-0.004, -0.121, 0.011); force (2.491, 0.807, -9.132); work (0.104)
H13: at (-1.640, 1.689, -0.015); moved by (-0.026, 0.003, 0.169); force (2.217, -1.043, -2.673); work (0.256)
H14: at (-2.166, -0.556, 0.722); moved by (0.027, -0.018, -0.031); force (1.782, 1.283, -1.734); work (-0.039)
H15: at (-2.625, -0.405, -1.150); moved by (0.004, 0.057, -0.205); force (2.679, 0.906, 2.339); work (0.209)
H16: at (-1.323, -2.609, -0.230); moved by (0.147, -0.001, 0.163); force (-1.054, 1.563, -1.591); work (0.208)
H17: at (-0.546, -1.664, -1.567); moved by (0.012, 0.000, -0.007); force (1.337, -0.418, -4.093); work (-0.022)
H18: at (-0.028, -1.823, 1.466); moved by (-0.007, -0.024, 0.028); force (0.224, -0.279, -1.433); work (0.017)
H19: at (1.024, -2.491, 0.228); moved by (0.066, 0.050, 0.042); force (2.198, -2.593, -0.862); work (0.010)
H20: at (1.466, -0.300, -0.765); moved by (-0.052, 0.023, -0.024); force (-0.825, 0.060, 1.303); work (-0.007)
H21: at (1.948, -0.330, 0.909); moved by (-0.014, 0.065, -0.049); force (-0.768, 0.071, -0.055); work (-0.009)

Sum of the work: 6.258 eV. Energy above the relaxed shape: 6.548 eV

## C#C[C@](N)(O)Cc1ccc(C)cc1

C1: at (-1.068, -3.190, 1.004); moved by (-0.023, -0.024, 0.000); force (3.538, 1.748, -3.201); work (0.062)
C2: at (-0.200, -2.761, 0.207); moved by (0.046, 0.011, 0.014); force (-3.723, -1.595, 2.782); work (0.075)
C3: at (0.724, -2.234, -0.783); moved by (-0.023, 0.024, -0.013); force (2.101, -1.402, 0.007); work (0.041)
N4: at (1.065, -3.304, -1.717); moved by (-0.011, -0.003, -0.016); force (1.321, -0.062, -0.264); work (0.005)
O5: at (1.944, -1.878, -0.045); moved by (0.015, -0.011, 0.027); force (-1.084, 0.547, -0.394); work (0.016)
C6: at (0.181, -1.088, -1.580); moved by (0.004, -0.022, -0.019); force (-0.716, 1.514, 0.221); work (0.020)
C7: at (-0.081, 0.161, -0.698); moved by (-0.011, 0.009, 0.021); force (0.047, -0.843, -0.562); work (0.010)
C8: at (-1.314, 0.326, -0.050); moved by (-0.020, -0.027, 0.033); force (1.702, -0.155, -1.154); work (0.034)
C9: at (-1.488, 1.430, 0.715); moved by (0.018, -0.042, 0.001); force (-0.385, 1.779, 1.322); work (0.040)
C10: at (-0.470, 2.394, 0.903); moved by (0.037, -0.030, 0.001); force (-0.861, 0.399, 0.554); work (0.022)
C11: at (-0.708, 3.643, 1.771); moved by (0.031, -0.001, 0.023); force (-2.162, -1.167, -1.910); work (0.055)
C12: at (0.753, 2.215, 0.266); moved by (0.035, -0.006, 0.000); force (-1.319, 0.551, 1.076); work (0.025)
C13: at (0.924, 1.115, -0.504); moved by (-0.010, 0.010, 0.028); force (0.429, -1.695, -1.296); work (0.029)
H14: at (-1.748, -3.562, 1.699); moved by (-0.004, -0.042, -0.020); force (-0.550, -0.306, 0.583); work (-0.002)
H15: at (1.388, -4.137, -1.194); moved by (-0.025, -0.026, 0.001); force (-0.286, 0.816, -0.399); work (0.007)
H16: at (1.883, -2.995, -2.317); moved by (0.054, -0.018, -0.023); force (-1.355, -0.374, 1.075); work (0.046)
H17: at (1.646, -1.138, 0.512); moved by (-0.054, 0.006, -0.009); force (0.468, -0.208, -0.026); work (0.013)
H18: at (0.903, -0.853, -2.384); moved by (-0.004, -0.015, -0.044); force (-0.364, -0.102, 0.371); work (0.007)
H19: at (-0.770, -1.439, -2.020); moved by (-0.030, -0.040, 0.024); force (0.488, 0.266, 0.031); work (0.012)
H20: at (-2.085, -0.369, -0.225); moved by (0.000, 0.004, -0.012); force (-0.840, -0.735, -0.019); work (0.001)
H21: at (-2.456, 1.589, 1.197); moved by (0.011, -0.021, 0.002); force (0.323, 0.039, -0.062); work (-0.001)
H22: at (-0.005, 3.699, 2.524); moved by (-0.012, -0.019, -0.017); force (1.428, 0.174, 1.667); work (0.024)
H23: at (-0.645, 4.525, 1.150); moved by (0.024, -0.027, 0.002); force (0.097, 0.288, -0.116); work (0.003)
H24: at (-1.734, 3.621, 2.197); moved by (-0.011, 0.002, -0.012); force (0.720, -0.019, -0.141); work (0.003)
H25: at (1.503, 2.946, 0.425); moved by (-0.008, -0.003, 0.034); force (0.766, 0.458, -0.071); work (0.005)
H26: at (1.859, 0.936, -1.009); moved by (-0.029, -0.038, 0.017); force (0.219, 0.083, -0.078); work (0.005)

Sum of the work: 0.557 eV. Energy above the relaxed shape: 0.555 eV

## FC(F)/C=C/C1CCC1

F1: at (-1.386, 0.159, -3.881); moved by (0.032, 0.045, -0.019); force (-1.649, 1.032, -1.163); work (-0.008)
C2: at (-0.716, -0.616, -3.113); moved by (-0.011, 0.129, -0.031); force (-0.442, -4.571, 0.485); work (0.300)
F3: at (-1.101, -2.141, -3.488); moved by (0.012, -0.142, -0.060); force (0.451, 3.286, 0.696); work (0.251)
C4: at (-0.977, -0.486, -1.687); moved by (-0.002, 0.004, -0.041); force (-1.242, 0.657, 1.091); work (0.020)
C5: at (-0.025, -0.099, -0.820); moved by (-0.021, 0.067, -0.027); force (-3.347, -1.016, 1.561); work (0.020)
C6: at (-0.199, 0.142, 0.686); moved by (-0.002, 0.038, 0.034); force (-0.258, -6.075, -4.042); work (0.184)
C7: at (0.378, 1.266, 1.188); moved by (0.007, -0.154, -0.055); force (0.111, 8.695, 3.744); work (0.772)
C8: at (0.720, 0.621, 2.507); moved by (-0.021, -0.015, -0.013); force (7.624, -1.708, -2.303); work (0.052)
C9: at (0.664, -0.715, 1.697); moved by (-0.024, -0.060, 0.023); force (4.231, 5.938, -3.964); work (0.274)
H10: at (0.270, -0.642, -3.421); moved by (-0.077, 0.007, -0.074); force (2.063, 0.012, -0.308); work (0.068)
H11: at (-2.045, -0.583, -1.396); moved by (-0.038, 0.001, -0.064); force (0.871, 0.077, -0.165); work (0.011)
H12: at (0.921, -0.097, -1.168); moved by (-0.094, -0.011, -0.004); force (3.186, 0.400, -0.996); work (0.150)
H13: at (-1.190, 0.048, 0.954); moved by (0.059, 0.049, 0.034); force (-2.285, -0.225, 0.442); work (0.065)
H14: at (1.194, 1.706, 0.704); moved by (-0.069, -0.023, 0.006); force (1.561, -0.006, -1.014); work (0.057)
H15: at (-0.299, 2.221, 1.325); moved by (0.009, -0.045, -0.002); force (0.864, -1.687, -0.376); work (-0.042)
H16: at (1.755, 0.749, 3.127); moved by (0.080, -0.133, 0.110); force (-2.240, 0.227, -1.801); work (0.204)
H17: at (0.032, 0.703, 3.162); moved by (0.102, 0.041, -0.084); force (-5.072, 0.447, 4.409); work (0.435)
H18: at (0.432, -1.526, 2.138); moved by (0.151, 0.033, 0.017); force (-2.324, -5.823, 2.793); work (0.248)
H19: at (1.734, -0.876, 1.208); moved by (0.071, 0.001, -0.031); force (-2.106, 0.339, 0.911); work (0.089)

Sum of the work: 3.150 eV. Energy above the relaxed shape: 3.145 eV